Computed isomers of C9H18N2O (isolated molecules, 298.15 K, ±0.9 kJ/mol):

{"isomer": "CCO[C@@H]1CC[C@H]2CNC[C@]21N", "enthalpy_above_the_lowest_of_these_kj_per_mol": 0.0}
{"isomer": "CCO[C@@H]1CC[C@@H]2CNC[C@@]21N", "enthalpy_above_the_lowest_of_these_kj_per_mol": 1.8}
{"isomer": "CCO[C@@H]1CC[C@@H]2CNC[C@]21N", "enthalpy_above_the_lowest_of_these_kj_per_mol": 42.4}
{"isomer": "CCO[C@@H]1CC[C@H]2CNC[C@@]21N", "enthalpy_above_the_lowest_of_these_kj_per_mol": 46.5}